# Heats of reaction (calculated, isolated molecules, 298.15 K, from a machine-learned potential, ±0.6 kcal/mol)

| reaction | reaction enthalpy (kcal/mol) | ΔG (kcal/mol) |
| --- | --- | --- |
| CC(C)C(=S)CCCl + chlorine (ClCl) = CC(C)(Cl)C(=S)CCCl + hydrogen chloride (Cl) | -31.3 | -30.0 |
| CC(C)C(=S)CCCl + water (O) = CC(C)C(=S)CCO + hydrogen chloride (Cl) | 4.1 | 4.8 |
| CC(C)CC(=S)C1CO1 + water (O) = CC(C)CC(=S)C(O)CO | -24.3 | -13.0 |
| CC(C)CC(=S)C1CO1 + methane (C) = propane (CCC) + CCC(=S)C1CO1 | 4.6 | 2.7 |
| CC(C)CC(N)=S + methane (C) = propane (CCC) + CCC(N)=S | 5.3 | 3.3 |
| CC(C)CC(N)=S + chlorine (ClCl) = CC(CCl)CC(N)=S + hydrogen chloride (Cl) | -29.4 | -28.0 |